Distorted molecules, computed positions (Å) and forces (meV/Å, ±9). Atoms in the order of the SMILES, hydrogens last

N#CC[C@H](N)C(=O)NCC(=O)O

Energy above the relaxed shape: 869 meV

atom x y z Fx Fy Fz
N1 2.090 3.217 0.293 753 1422 -1216
C2 1.784 2.489 1.117 -1283 -1637 888
C3 1.307 1.369 1.931 -850 -387 -603
C4 1.083 0.086 1.064 168 -559 724
N5 2.175 -0.308 0.201 1584 -1346 1963
C6 -0.179 0.160 0.280 -1550 3600 3493
O7 -1.144 0.775 0.775 301 -838 -220
N8 -0.181 -0.291 -0.907 361 -3676 -5303
C9 -1.438 -0.471 -1.660 444 2859 236
C10 -2.293 -1.593 -1.153 1566 1270 -1659
O11 -1.921 -2.447 -0.444 653 -2021 2249
O12 -3.421 -1.583 -1.796 -3011 -1322 -107
H13 0.370 1.581 2.463 352 226 -315
H14 2.069 1.170 2.634 780 -388 951
H15 0.829 -0.755 1.754 633 565 -177
H16 2.964 -0.662 0.830 -1311 800 -1551
H17 2.497 0.490 -0.312 409 411 -211
H18 0.629 -0.869 -1.241 -1065 997 896
H19 -1.191 -0.622 -2.753 -454 262 1309
H20 -2.018 0.510 -1.470 777 -1531 -758
H21 -3.933 -2.385 -1.476 743 1295 -590

C[C@H](O)/C=C/C(=O)C=O

Energy above the relaxed shape: 278 meV

atom x y z Fx Fy Fz
C1 -1.678 -1.690 -0.795 -471 -3180 -3490
C2 -0.650 -0.768 -1.344 481 902 267
O3 0.540 -1.498 -1.572 -137 -85 36
C4 -0.483 0.330 -0.340 356 303 -59
C5 0.616 0.534 0.393 -71 39 30
C6 0.658 1.629 1.375 -4 -20 27
O7 -0.241 2.418 1.589 -4 5 -1
C8 1.937 1.788 2.189 12 -11 -27
O9 2.914 1.103 2.021 -4 6 12
H10 -2.640 -1.266 -0.671 -730 692 415
H11 -1.348 -2.246 0.043 365 -142 1061
H12 -1.848 -2.526 -1.632 304 1595 1674
H13 -0.999 -0.316 -2.281 -83 -96 56
H14 1.194 -0.906 -1.951 -35 7 13
H15 -1.333 0.990 -0.196 -6 -9 -2
H16 1.488 -0.097 0.310 31 -10 -13
H17 1.887 2.595 2.937 -3 5 1